**(AgCl)6 clusters by shape (machine-learned potential, ±0.017 eV), computed**

| shape | neighbours per atom | length × width × height (Å) | energy above the lowest (eV) |
| --- | --- | --- | --- |
| six-sided drum | 3.0 | 5.5 × 4.8 × 3.0 | 0.00 |
| flat sheet | 2.3 | 10.8 × 4.4 × 0.1 | 0.60 |
| flat ring | 2.0 | 9.2 × 8.2 × 0.1 | 0.81 |

Lowest (Å):
Ag 1.732 0.040 -0.066
Cl 1.323 2.416 -0.221
Ag -0.897 1.478 -0.060
Cl -2.751 -0.064 -0.205
Ag -0.827 -1.516 -0.057
Cl 1.433 -2.352 -0.216
Cl 2.762 0.066 2.717
Ag 0.839 1.520 2.570
Cl -1.422 2.356 2.727
Ag -1.721 -0.037 2.578
Cl -1.313 -2.413 2.733
Ag 0.908 -1.475 2.570

**(CaS)20 clusters by shape (from a machine-learned potential, ±1.7 kJ/mol)**

shape                         neighbours per atom  length × width × height (Å)  energy above the lowest of the shapes tried (kJ/mol)
stack of 5 rings of 8 atoms   3.6                  11.0 × 6.8 × 6.8             468
block of 2 × 4 × 5 atoms      4.1                  11.1 × 8.4 × 3.0             0
stack of 4 rings of 10 atoms  3.5                  9.0 × 8.6 × 8.3              654
hollow cage                   3.0                  12.1 × 11.0 × 6.6            986

Lowest (Å):
Ca 0.238 0.326 0.394
S -0.052 0.092 3.017
Ca 0.159 0.207 5.731
S -0.049 0.083 8.443
Ca 0.235 0.309 11.067
S -0.038 2.953 0.171
Ca 0.055 2.901 2.979
S -0.056 2.915 5.734
Ca 0.054 2.892 8.489
S -0.050 2.935 11.295
Ca 0.145 5.689 0.293
S -0.037 5.651 3.005
Ca 0.082 5.693 5.737
S -0.037 5.641 8.467
Ca 0.128 5.672 11.179
S 0.049 8.389 0.292
Ca 0.141 8.374 2.996
S -0.017 8.491 5.739
Ca 0.129 8.365 8.482
S 0.022 8.372 11.185
S 2.825 0.197 0.285
Ca 2.726 0.205 2.989
S 2.879 0.081 5.732
Ca 2.729 0.201 8.476
S 2.823 0.188 11.180
Ca 2.731 2.897 0.293
S 2.903 2.929 3.005
Ca 2.782 2.880 5.736
S 2.902 2.925 8.468
Ca 2.719 2.888 11.180
S 2.914 5.634 0.178
Ca 2.812 5.678 2.985
S 2.919 5.658 5.740
Ca 2.810 5.675 8.496
S 2.897 5.624 11.304
Ca 2.637 8.260 0.407
S 2.919 8.488 3.032
Ca 2.703 8.366 5.744
S 2.908 8.485 8.458
Ca 2.611 8.251 11.081

**(CsI)9 clusters by shape (from a machine-learned potential, ±0.4 kcal/mol)**

| shape | neighbours per atom | length × width × height (Å) | energy above the lowest of the shapes tried (kcal/mol) |
| --- | --- | --- | --- |
| block of 2 × 3 × 3 atoms | 3.7 | 7.6 × 7.6 × 3.8 | 0.0 |
| stack of 3 rings of 6 atoms | 3.3 | 7.5 × 7.5 × 6.6 | 11.3 |

Lowest (Å):
Cs 0.173 0.234 0.245
I 0.037 0.112 3.904
Cs 0.165 0.238 7.562
I 0.050 3.891 0.140
Cs 0.053 3.896 3.920
I 0.023 3.898 7.705
Cs 0.176 7.548 0.244
I 0.034 7.681 3.902
Cs 0.167 7.557 7.561
I 3.755 0.190 0.202
Cs 3.832 0.150 3.903
I 3.746 0.205 7.602
Cs 3.844 3.891 0.158
I 3.815 3.903 3.912
Cs 3.820 3.904 7.667
I 3.758 7.591 0.208
Cs 3.830 7.657 3.908
I 3.749 7.604 7.609

**(SiC)15 clusters by shape (±0.4 kcal/mol)**

| shape | neighbours per atom | length × width × height (Å) | energy above the lowest of the shapes tried (kcal/mol) |
| --- | --- | --- | --- |
| stack of 3 rings of 10 atoms | 3.3 | 6.2 × 6.1 × 3.8 | 87.3 |
| stack of 5 rings of 6 atoms | 3.6 | 7.5 × 4.0 × 3.5 | 0.0 |

Lowest (Å):
30
C15Si15
Si      1.693      0.008      0.181
C       0.966      1.658      0.042
Si     -0.826      1.454      0.180
C      -1.891     -0.001      0.036
Si     -0.819     -1.451      0.176
C       0.974     -1.646      0.037
C       2.026      0.006      1.966
Si      0.940      1.614      1.942
C      -0.996      1.741      1.965
Si     -1.846     -0.003      1.935
C      -0.988     -1.744      1.960
Si      0.947     -1.607      1.937
Si      1.849      0.002      3.803
C       1.016      1.747      3.805
Si     -0.911      1.587      3.801
C      -2.006     -0.006      3.797
Si     -0.904     -1.595      3.796
C       1.024     -1.746      3.799
C       2.021     -0.000      5.640
Si      0.934      1.608      5.667
C      -1.002      1.736      5.638
Si     -1.851     -0.009      5.660
C      -0.994     -1.750      5.633
Si      0.942     -1.613      5.662
Si      1.682     -0.004      7.425
C       0.955      1.646      7.567
Si     -0.837      1.443      7.423
C      -1.903     -0.012      7.559
Si     -0.830     -1.462      7.418
C       0.963     -1.658      7.561

**(SrO)10 clusters by shape (from a machine-learned potential, ±1.7 kJ/mol)**

shape                         neighbours per atom  length × width × height (Å)  energy above the lowest of the shapes tried (kJ/mol)
block of 2 × 2 × 5 atoms      3.6                  9.6 × 2.6 × 2.5              0
stack of 2 rings of 10 atoms  3.0                  7.5 × 7.2 × 2.5              334
hollow cage                   3.0                  7.1 × 6.7 × 4.7              161

Lowest (Å):
Sr (0.16, 0.15, 0.52); O (0.18, 0.17, 2.87); Sr (0.07, 0.08, 5.32); O (0.17, 0.17, 7.76); Sr (0.14, 0.14, 10.11); O (0.27, 2.41, 0.55); Sr (0.06, 2.60, 2.90); O (0.19, 2.47, 5.32); Sr (0.05, 2.60, 7.73); O (0.24, 2.40, 10.08); O (2.43, 0.26, 0.56); Sr (2.60, 0.07, 2.91); O (2.46, 0.20, 5.32); Sr (2.60, 0.06, 7.73); O (2.40, 0.25, 10.08); Sr (2.53, 2.52, 0.53); O (2.49, 2.49, 2.88); Sr (2.57, 2.59, 5.32); O (2.48, 2.49, 7.76); Sr (2.50, 2.52, 10.12)

**(TlCl)3 clusters by shape (from a machine-learned potential, ±1.7 kJ/mol)**

shape       neighbours per atom  length × width × height (Å)  energy above the lowest (kJ/mol)
flat sheet  2.3                  5.8 × 3.3 × 0.1              28
flat ring   2.0                  5.3 × 5.1 × 0.0              35
irregular   2.7                  3.9 × 3.0 × 3.0              0

Lowest (Å):
Cl (-2.28, -0.18, -1.52); Tl (2.55, -2.01, 0.52); Tl (-0.26, 0.89, -0.04); Cl (-0.10, -1.83, 1.22); Cl (1.54, -0.82, -1.74); Tl (-0.92, -2.54, -1.58)